# Calculated effects of one substituent (gas phase, 298.15 K, from a machine-learned potential, ±2 kJ/mol)

## Bond dissociation enthalpy

substituent	molecule	product	bond dissociation enthalpy (kJ/mol)
carboxy	COCOC(=O)CC(=O)O	CO[CH]OC(=O)CC(=O)O + [H]	414.1
nitro	COCOC(=O)C[N+](=O)[O-]	CO[CH]OC(=O)C[N+](=O)[O-] + [H]	416.7
tert-butyl	COCOC(=O)CC(C)(C)C	CO[CH]OC(=O)CC(C)(C)C + [H]	411.1
oxiranyl	COCOC(=O)CC1CO1	CO[CH]OC(=O)CC1CO1 + [H]	410.8
aminomethyl	COCOC(=O)CCN	CO[CH]OC(=O)CCN + [H]	410.9
ethyl	CCCC(=O)OCOC	CCCC(=O)O[CH]OC + [H]	411.4
carbamoyl	COCOC(=O)CC(N)=O	CO[CH]OC(=O)CC(N)=O + [H]	410.4
dimethoxyphosphoryl	COCOC(=O)CP(=O)(OC)OC	CO[CH]OC(=O)CP(=O)(OC)OC + [H]	418.5
mercapto	COCOC(=O)CS	CO[CH]OC(=O)CS + [H]	410.3
methyl	CCC(=O)OCOC	CCC(=O)O[CH]OC + [H]	410.9
hydroxymethyl	COCOC(=O)CCO	CO[CH]OC(=O)CCO + [H]	411.3
formyl	COCOC(=O)CC=O	CO[CH]OC(=O)CC=O + [H]	412.2
methoxycarbonyl	COCOC(=O)CC(=O)OC	CO[CH]OC(=O)CC(=O)OC + [H]	415.5
acetoxy	COCOC(=O)COC(C)=O	CO[CH]OC(=O)COC(C)=O + [H]	411.4
chloro	COCOC(=O)CCl	CO[CH]OC(=O)CCl + [H]	412.8
fluoro	COCOC(=O)CF	CO[CH]OC(=O)CF + [H]	412.0
trifluoromethyl	COCOC(=O)CC(F)(F)F	CO[CH]OC(=O)CC(F)(F)F + [H]	411.8
acetamido	COCOC(=O)CNC(C)=O	CO[CH]OC(=O)CNC(C)=O + [H]	412.2
nitrosooxy	COCOC(=O)CON=O	CO[CH]OC(=O)CON=O + [H]	410.9
phenyl	COCOC(=O)Cc1ccccc1	CO[CH]OC(=O)Cc1ccccc1 + [H]	413.6
cyano	COCOC(=O)CC#N	CO[CH]OC(=O)CC#N + [H]	412.1
cyclopropyl	COCOC(=O)CC1CC1	CO[CH]OC(=O)CC1CC1 + [H]	410.8
hydroxy	COCOC(=O)CO	CO[CH]OC(=O)CO + [H]	412.3
acetyl	COCOC(=O)CC(C)=O	CO[CH]OC(=O)CC(C)=O + [H]	414.2
methylthio	COCOC(=O)CSC	CO[CH]OC(=O)CSC + [H]	413.1
ethynyl	C#CCC(=O)OCOC	C#CCC(=O)O[CH]OC + [H]	409.9
dimethylamino	COCOC(=O)CN(C)C	CO[CH]OC(=O)CN(C)C + [H]	410.7
methylsulfonyloxy	COCOC(=O)COS(C)(=O)=O	CO[CH]OC(=O)COS(C)(=O)=O + [H]	412.1
isopropyl	COCOC(=O)CC(C)C	CO[CH]OC(=O)CC(C)C + [H]	409.1
H	COCOC(C)=O	CO[CH]OC(C)=O + [H]	409.0
amino	COCOC(=O)CN	CO[CH]OC(=O)CN + [H]	409.1
benzyl	COCOC(=O)CCc1ccccc1	CO[CH]OC(=O)CCc1ccccc1 + [H]	413.7
methoxy	COCOC(=O)COC	CO[CH]OC(=O)COC + [H]	409.6
bromo	COCOC(=O)CBr	CO[CH]OC(=O)CBr + [H]	412.3
methylperoxy	COCOC(=O)COOC	CO[CH]OC(=O)COOC + [H]	409.9
vinyl	C=CCC(=O)OCOC	C=CCC(=O)O[CH]OC + [H]	411.1
methylsulfonyl	COCOC(=O)CS(C)(=O)=O	CO[CH]OC(=O)CS(C)(=O)=O + [H]	415.8

substituent	molecule	product	bond dissociation enthalpy (kJ/mol)
trifluoromethyl	COC(=O)C(N)C(F)(F)F	C[O] + NC([C]=O)C(F)(F)F	423.0
benzyl	COC(=O)C(N)Cc1ccccc1	C[O] + NC([C]=O)Cc1ccccc1	416.8
carboxy	COC(=O)C(N)C(=O)O	C[O] + NC([C]=O)C(=O)O	421.9
acetamido	COC(=O)C(N)NC(C)=O	C[O] + CC(=O)NC(N)[C]=O	417.6
methylthio	COC(=O)C(N)SC	C[O] + CSC(N)[C]=O	422.1
nitro	COC(=O)C(N)[N+](=O)[O-]	C[O] + NC([C]=O)[N+](=O)[O-]	428.9
carbamoyl	COC(=O)C(N)C(N)=O	C[O] + NC(=O)C(N)[C]=O	424.1
H	COC(=O)CN	C[O] + NC[C]=O	417.2
methylsulfonyl	COC(=O)C(N)S(C)(=O)=O	C[O] + CS(=O)(=O)C(N)[C]=O	427.5
hydroxymethyl	COC(=O)C(N)CO	C[O] + NC([C]=O)CO	420.7
vinyl	C=CC(N)C(=O)OC	C=CC(N)[C]=O + C[O]	416.4
chloro	COC(=O)C(N)Cl	C[O] + NC(Cl)[C]=O	425.8
acetyl	COC(=O)C(N)C(C)=O	C[O] + CC(=O)C(N)[C]=O	420.9
hydroxy	COC(=O)C(N)O	C[O] + NC(O)[C]=O	426.2
ethyl	CCC(N)C(=O)OC	CCC(N)[C]=O + C[O]	416.6
cyano	COC(=O)C(N)C#N	C[O] + N#CC(N)[C]=O	424.4
acetoxy	COC(=O)C(N)OC(C)=O	C[O] + CC(=O)OC(N)[C]=O	422.6
amino	COC(=O)C(N)N	C[O] + NC(N)[C]=O	416.3
methoxy	COC(=O)C(N)OC	C[O] + COC(N)[C]=O	415.4
methyl	COC(=O)C(C)N	C[O] + CC(N)[C]=O	416.0
tert-butyl	COC(=O)C(N)C(C)(C)C	C[O] + CC(C)(C)C(N)[C]=O	415.3
isopropyl	COC(=O)C(N)C(C)C	C[O] + CC(C)C(N)[C]=O	416.8
dimethylamino	COC(=O)C(N)N(C)C	C[O] + CN(C)C(N)[C]=O	416.8
aminomethyl	COC(=O)C(N)CN	C[O] + NCC(N)[C]=O	414.9
ethynyl	C#CC(N)C(=O)OC	C#CC(N)[C]=O + C[O]	419.0
bromo	COC(=O)C(N)Br	C[O] + NC(Br)[C]=O	426.6
fluoro	COC(=O)C(N)F	C[O] + NC(F)[C]=O	422.1
methoxycarbonyl	COC(=O)C(N)C(=O)OC	C[O] + COC(=O)C(N)[C]=O	416.7
cyclopropyl	COC(=O)C(N)C1CC1	C[O] + NC([C]=O)C1CC1	418.0
mercapto	COC(=O)C(N)S	C[O] + NC(S)[C]=O	423.8
phenyl	COC(=O)C(N)c1ccccc1	C[O] + NC([C]=O)c1ccccc1	420.0
formyl	COC(=O)C(N)C=O	C[O] + NC([C]=O)C=O	421.4

## Deprotonation enthalpy

substituent	molecule	product	deprotonation enthalpy (kJ/mol)
fluoro	NCCS(=O)(=O)NCF	NC[CH-]S(=O)(=O)NCF	1515.0
isopropyl	CC(C)CNS(=O)(=O)CCN	CC(C)CNS(=O)(=O)[CH-]CN	1523.1
methylsulfonyl	CS(=O)(=O)CNS(=O)(=O)CCN	CS(=O)(=O)CNS(=O)(=O)[CH-]CN	1477.3
phenyl	NCCS(=O)(=O)NCc1ccccc1	NC[CH-]S(=O)(=O)NCc1ccccc1	1519.4
formyl	NCCS(=O)(=O)NCC=O	NC[CH-]S(=O)(=O)NCC=O	1505.7
aminomethyl	NCCNS(=O)(=O)CCN	NC[CH-]S(=O)(=O)NCCN	1530.1
vinyl	C=CCNS(=O)(=O)CCN	C=CCNS(=O)(=O)[CH-]CN	1520.1
methyl	CCNS(=O)(=O)CCN	CCNS(=O)(=O)[CH-]CN	1530.8
cyclopropyl	NCCS(=O)(=O)NCC1CC1	NC[CH-]S(=O)(=O)NCC1CC1	1530.3
hydroxy	NCCS(=O)(=O)NCO	NC[CH-]S(=O)(=O)NCO	1492.3
mercapto	NCCS(=O)(=O)NCS	NC[CH-]S(=O)(=O)NCS	1498.4
methoxycarbonyl	COC(=O)CNS(=O)(=O)CCN	COC(=O)CNS(=O)(=O)[CH-]CN	1522.9
hydroxymethyl	NCCS(=O)(=O)NCCO	NC[CH-]S(=O)(=O)NCCO	1511.4
cyano	N#CCNS(=O)(=O)CCN	N#CCNS(=O)(=O)[CH-]CN	1503.5
carboxy	NCCS(=O)(=O)NCC(=O)O	NC[CH-]S(=O)(=O)NCC(=O)O	1481.9
ethyl	CCCNS(=O)(=O)CCN	CCCNS(=O)(=O)[CH-]CN	1525.7
bromo	NCCS(=O)(=O)NCBr	NC[CH-]S(=O)(=O)NCBr	1518.7
acetamido	CC(=O)NCNS(=O)(=O)CCN	CC(=O)NCNS(=O)(=O)[CH-]CN	1495.2
methylthio	CSCNS(=O)(=O)CCN	CSCNS(=O)(=O)[CH-]CN	1511.7
acetyl	CC(=O)CNS(=O)(=O)CCN	CC(=O)CNS(=O)(=O)[CH-]CN	1537.4
methoxy	COCNS(=O)(=O)CCN	COCNS(=O)(=O)[CH-]CN	1516.8
carbamoyl	NCCS(=O)(=O)NCC(N)=O	NC[CH-]S(=O)(=O)NCC(N)=O	1488.4
amino	NCCS(=O)(=O)NCN	NC[CH-]S(=O)(=O)NCN	1533.5
ethynyl	C#CCNS(=O)(=O)CCN	C#CCNS(=O)(=O)[CH-]CN	1527.8
chloro	NCCS(=O)(=O)NCCl	NC[CH-]S(=O)(=O)NCCl	1511.6
acetoxy	CC(=O)OCNS(=O)(=O)CCN	CC(=O)OCNS(=O)(=O)[CH-]CN	1508.1
tert-butyl	CC(C)(C)CNS(=O)(=O)CCN	CC(C)(C)CNS(=O)(=O)[CH-]CN	1531.0
nitro	NCCS(=O)(=O)NC[N+](=O)[O-]	NC[CH-]S(=O)(=O)NC[N+](=O)[O-]	1478.2
trifluoromethyl	NCCS(=O)(=O)NCC(F)(F)F	NC[CH-]S(=O)(=O)NCC(F)(F)F	1498.5
benzyl	NCCS(=O)(=O)NCCc1ccccc1	NC[CH-]S(=O)(=O)NCCc1ccccc1	1533.4